Geometry (calculated, isolated molecules, Å, at the energy minimum)

O=C(c1cccnc1)[C@@H]1CN[C@@H]2CCC[C@@H](CC3CNCNC3)[C@@H]21, C19H28N4O

Rotational constants (GHz): 0.246, 0.221, 0.142

52
O=C(c1cccnc1)[C@@H]1CN[C@@H]2CCC[C@@H](CC3CNCNC3)[C@@H]21 C19H28N4O
C -1.862 2.579 3.915
H -1.295 0.795 -4.930
H 2.088 0.208 2.380
O -1.765 -1.403 1.008
C 3.331 -2.159 2.362
H 2.018 -0.333 -2.437
H 0.837 -1.873 1.439
N 3.861 -0.834 2.135
C 0.965 0.401 -0.033
H 2.572 -2.067 3.153
H 0.281 0.450 0.816
C -2.808 -0.863 -1.544
C 0.445 0.053 -3.859
H -3.887 -0.969 -1.431
N -2.109 3.034 2.686
H 0.147 -0.996 -3.938
C -0.760 0.972 -3.995
H 3.274 1.010 1.358
H 4.616 -0.910 1.463
H -3.039 1.037 -0.562
C -1.964 0.763 1.892
H -0.412 2.008 -4.016
C -2.281 0.253 -0.629
C 1.128 0.292 -2.522
H 2.480 -3.685 1.311
H -1.548 -0.744 3.352
C -1.705 0.313 3.186
H -0.892 1.882 -1.135
C -1.093 0.848 -1.434
H -2.467 1.617 -2.885
C -2.156 2.131 1.703
H -1.827 3.326 4.698
H 1.357 1.418 -0.153
H 2.843 -0.595 -0.451
C 2.112 -0.524 0.359
H 1.208 -2.416 -0.199
H -0.047 -1.023 -1.302
H 4.126 -2.810 2.722
N 2.772 -2.731 1.141
C 2.828 0.041 1.589
H -2.351 -1.814 -1.273
H 1.471 1.333 -2.483
H -1.454 0.931 5.232
C 1.635 -1.937 0.682
H -1.855 -1.165 -3.323
C 0.213 0.042 -1.320
C -1.729 0.809 -2.839
H 1.144 0.233 -4.677
C -1.653 1.235 4.215
N -2.457 -0.464 -2.916
C -1.987 -0.230 0.772
H -2.350 2.532 0.717

O=C(c1cccnc1)[C@@H]1CN[C@@H]2CCC[C@H](CC3CNCNC3)[C@@H]21, C19H28N4O

Rotational constants (GHz): 0.265, 0.228, 0.162

52
O=C(c1cccnc1)[C@@H]1CN[C@@H]2CCC[C@H](CC3CNCNC3)[C@@H]21 C19H28N4O
N 3.143 -2.588 -1.876
H 3.273 -0.560 -1.628
C 2.092 -3.829 -0.105
C -1.282 2.782 -1.848
H -3.638 -2.929 0.129
H -3.321 -0.513 0.195
N 0.993 3.208 0.264
C -0.876 0.690 0.443
H -4.084 -1.741 2.185
N -2.079 -2.012 2.810
C 1.173 1.328 -1.081
C -2.493 -1.240 0.125
H 0.006 4.527 -1.852
C -1.667 -0.675 2.394
C 2.918 -1.475 -1.173
C -1.148 1.273 -2.014
H 0.389 3.331 -3.076
H 1.167 4.191 0.425
C 2.724 -3.736 -1.342
H -1.672 3.016 -0.856
H -2.127 0.794 -1.951
C 1.943 2.367 1.006
H 1.618 0.941 -2.000
H -2.302 -2.015 3.796
C 2.048 -0.197 0.845
C 1.877 -2.669 0.618
H 2.904 -4.625 -1.933
N -2.863 -2.548 0.655
H -0.208 1.112 1.190
H 1.543 2.090 1.980
H -0.796 -0.374 2.977
H -2.463 0.073 2.554
H -1.993 3.179 -2.574
H -1.747 1.351 0.434
C 1.150 2.858 -1.145
H 1.774 -4.790 0.272
H 2.132 3.183 -1.531
C -0.218 0.669 -0.954
H 1.388 -2.679 1.582
H -0.487 -1.400 0.792
H 2.904 2.864 1.167
O 1.790 -0.266 2.031
C -3.239 -2.447 2.055
H -2.236 -1.353 -0.929
H -0.067 -0.384 -1.215
C -1.310 -0.694 0.915
H -0.752 1.059 -3.012
C 0.072 3.452 -2.036
H 3.158 1.156 -0.303
H -3.548 -3.428 2.410
C 2.289 -1.454 0.071
C 2.146 1.125 0.113